Enthalpies of homolysis, computed (gas phase, 298.15 K, some bonds left out, ±0.5 kcal/mol)

C=CC(O)(CBr)OC

| bond | radicals formed | enthalpy of homolysis (kcal/mol) |
| --- | --- | --- |
| C-Br | [CH2]C(O)(C=C)OC + [Br] (bromine atom) | 72.2 |
| C-O | C=C[C](O)CBr + C[O] (methoxy radical) | 73.4 |
| C-C | C=C[C](O)OC + [CH2]Br | 75.1 |
| C-O | C=C[C](CBr)OC + [OH] (hydroxyl radical) | 84.4 |
| C-O | C=CC([O])(O)CBr + [CH3] (methyl radical) | 86.3 |
| C-H | [CH2]OC(O)(C=C)CBr + [H] (hydrogen atom) | 97.2 |
| C-H | C=CC(O)([CH]Br)OC + [H] (hydrogen atom) | 101.1 |
| O-H | C=CC([O])(CBr)OC + [H] (hydrogen atom) | 110.0 |
| C-H | C=[C]C(O)(CBr)OC + [H] (hydrogen atom) | 111.0 |
| C-H | [CH]=CC(O)(CBr)OC + [H] (hydrogen atom) | 111.6 |

CS(=O)(=O)CC(Br)CCl

| bond | radicals formed | enthalpy of homolysis (kcal/mol) |
| --- | --- | --- |
| C-Br | CS(=O)(=O)C[CH]CCl + [Br] (bromine atom) | 65.9 |
| C-S | C[S](=O)=O + [CH2]C(Br)CCl | 67.4 |
| C-S | [CH3] (methyl radical) + O=[S](=O)CC(Br)CCl | 71.4 |
| C-Cl | [CH2]C(Br)CS(C)(=O)=O + [Cl] (chlorine atom) | 81.6 |
| C-C | CS(=O)(=O)C[CH]Br + [CH2]Cl | 84.6 |
| C-C | [CH2]S(C)(=O)=O + ClC[CH]Br | 89.4 |
| C-H | CS(=O)(=O)C[C](Br)CCl + [H] (hydrogen atom) | 93.9 |
| C-H | CS(=O)(=O)CC(Br)[CH]Cl + [H] (hydrogen atom) | 95.8 |
| C-H | CS(=O)(=O)[CH]C(Br)CCl + [H] (hydrogen atom) | 98.2 |
| C-H | [CH2]S(=O)(=O)CC(Br)CCl + [H] (hydrogen atom) | 104.1 |

CC(=O)CC(N)CC(C)C

| bond | radicals formed | enthalpy of homolysis (kcal/mol) |
| --- | --- | --- |
| C-C | [CH2]C(C)=O + CC(C)C[CH]N | 78.4 |
| C-C | CC(=O)C[CH]N + [CH2]C(C)C | 82.3 |
| C-C | [CH3] (methyl radical) + CC(C)CC(N)C[C]=O | 85.2 |
| C-C | C[C]=O (acetyl radical) + [CH2]C(N)CC(C)C | 85.5 |
| C-N | CC(=O)C[CH]CC(C)C + [NH2] (amino radical) | 87.0 |
| C-C | C[CH]CC(N)CC(C)=O + [CH3] (methyl radical) | 87.4 |
| C-C | [CH2]C(N)CC(C)=O + C[CH]C (isopropyl radical) | 87.8 |
| C-H | CC(=O)C[C](N)CC(C)C + [H] (hydrogen atom) | 90.9 |
| C-H | CC(=O)[CH]C(N)CC(C)C + [H] (hydrogen atom) | 94.5 |
| C-H | C[C](C)CC(N)CC(C)=O + [H] (hydrogen atom) | 96.2 |
| C-H | [CH2]C(=O)CC(N)CC(C)C + [H] (hydrogen atom) | 96.4 |
| C-H | CC(=O)CC(N)[CH]C(C)C + [H] (hydrogen atom) | 99.9 |
| N-H | CC(=O)CC([NH])CC(C)C + [H] (hydrogen atom) | 101.0 |
| C-H | [CH2]C(C)CC(N)CC(C)=O + [H] (hydrogen atom) | 101.9 |

NC1Cc2ccncc2C1

| bond | radicals formed | enthalpy of homolysis (kcal/mol) |
| --- | --- | --- |
| C-N | [NH2] (amino radical) + [CH]1Cc2ccncc2C1 | 84.1 |
| C-H | NC1[CH]c2cnccc2C1 + [H] (hydrogen atom) | 88.6 |
| C-H | NC1[CH]c2ccncc2C1 + [H] (hydrogen atom) | 88.6 |
| C-H | N[C]1Cc2ccncc2C1 + [H] (hydrogen atom) | 90.3 |
| N-H | [NH]C1Cc2ccncc2C1 + [H] (hydrogen atom) | 100.4 |
| C-H | NC1Cc2[c]nccc2C1 + [H] (hydrogen atom) | 107.0 |
| C-H | NC1Cc2c[c]ncc2C1 + [H] (hydrogen atom) | 107.2 |
| C-H | NC1Cc2[c]cncc2C1 + [H] (hydrogen atom) | 112.9 |

C#Cc1cc(C)cc(C(C)(C)C)c1

| bond | radicals formed | enthalpy of homolysis (kcal/mol) |
| --- | --- | --- |
| C-C | C#Cc1cc(C)cc([C](C)C)c1 + [CH3] (methyl radical) | 76.1 |
| C-H | C#Cc1cc([CH2])cc(C(C)(C)C)c1 + [H] (hydrogen atom) | 89.7 |
| C-C | C#Cc1c[c]cc(C)c1 + C[C](C)C (tert-butyl radical) | 98.6 |
| C-H | C#Cc1cc(C)cc(C([CH2])(C)C)c1 + [H] (hydrogen atom) | 102.0 |
| C-C | C#Cc1c[c]cc(C(C)(C)C)c1 + [CH3] (methyl radical) | 103.2 |
| C-H | C#Cc1cc(C)[c]c(C(C)(C)C)c1 + [H] (hydrogen atom) | 111.5 |
| C-H | C#Cc1[c]c(C(C)(C)C)cc(C)c1 + [H] (hydrogen atom) | 112.9 |
| C-H | C#Cc1[c]c(C)cc(C(C)(C)C)c1 + [H] (hydrogen atom) | 114.1 |
| C-H | [C]#Cc1cc(C)cc(C(C)(C)C)c1 + [H] (hydrogen atom) | 129.9 |
| C-C | [C]#C + Cc1c[c]cc(C(C)(C)C)c1 | 139.7 |

CC(=O)Oc1cnc(Cc2ccccc2)cn1

| bond | radicals formed | enthalpy of homolysis (kcal/mol) |
| --- | --- | --- |
| C-O | C[C]=O (acetyl radical) + [O]c1cnc(Cc2ccccc2)cn1 | 77.9 |
| C-H | CC(=O)Oc1cnc([CH]c2ccccc2)cn1 + [H] (hydrogen atom) | 83.7 |
| C-C | CC(=O)Oc1cn[c]cn1 + [CH2]c1ccccc1 (benzyl radical) | 88.9 |
| C-C | [CH2]c1cnc(OC(C)=O)cn1 + [c]1ccccc1 (phenyl radical) | 91.5 |
| C-C | [CH3] (methyl radical) + O=[C]Oc1cnc(Cc2ccccc2)cn1 | 92.9 |
| C-O | CC([O])=O + [c]1cnc(Cc2ccccc2)cn1 | 97.7 |
| C-H | [CH2]C(=O)Oc1cnc(Cc2ccccc2)cn1 + [H] (hydrogen atom) | 98.7 |
| C-H | CC(=O)Oc1[c]nc(Cc2ccccc2)cn1 + [H] (hydrogen atom) | 107.9 |
| C-H | CC(=O)Oc1cnc(Cc2ccccc2)[c]n1 + [H] (hydrogen atom) | 107.9 |
| C-H | CC(=O)Oc1cnc(Cc2[c]cccc2)cn1 + [H] (hydrogen atom) | 112.5 |
| C-H | CC(=O)Oc1cnc(Cc2c[c]ccc2)cn1 + [H] (hydrogen atom) | 112.6 |
| C-H | CC(=O)Oc1cnc(Cc2cc[c]cc2)cn1 + [H] (hydrogen atom) | 112.9 |